## Isomers of C12H22N2O2S, computed (isolated molecules, 298.15 K, ±0.3 kcal/mol)

isomer	ΔH relative to the lowest isomer listed (kcal/mol)
O=S(=O)(N[C@H]1CC[C@H]2CC[C@H]21)C1CCNCC1	0.0
O=S(=O)(N[C@H]1CC[C@@H]2CC[C@@H]21)C1CCNCC1	0.4